Relaxed molecules, calculated positions (Å). Atoms in the order of the SMILES, hydrogens last

O=C(O)[C@H](CO)C(F)F

{"atoms": ["O", "C", "O", "C", "C", "O", "C", "F", "F", "H", "H", "H", "H", "H", "H"],
 "positions": [[0.54, -1.892, 0.345], [0.215, -1.167, -0.565], [0.086, -1.593, -1.824], [-0.068, 0.307, -0.407], [1.032, 0.966, 0.433], [1.056, 0.497, 1.759], [-1.419, 0.487, 0.257], [-1.72, 1.807, 0.29], [-2.379, -0.128, -0.484], [0.273, -2.542, -1.818], [-0.122, 0.771, -1.392], [1.995, 0.818, -0.065], [0.838, 2.035, 0.48], [1.136, -0.463, 1.721], [-1.46, 0.096, 1.27]]}

Angles: O1–C2–O3 123°, O1–C2–C4 124°, O3–C2–C4 113°, C2–C4–C5 110°, C2–C4–C7 109°, C5–C4–C7 110°, C4–C5–O6 113°, C4–C7–F8 109°, C4–C7–F9 110°, F8–C7–F9 107°

C/C(O)=C\C(=O)CN(C)C

{"atoms": ["C", "C", "O", "C", "C", "O", "C", "N", "C", "C", "H", "H", "H", "H", "H", "H", "H", "H", "H", "H", "H", "H", "H"],
 "positions": [[2.929, -1.591, 1.223], [2.455, -0.55, 0.276], [3.491, 0.192, -0.183], [1.191, -0.307, -0.129], [-0.002, -1.042, 0.295], [-0.024, -1.973, 1.082], [-1.309, -0.615, -0.368], [-1.404, 0.807, -0.64], [-1.512, 1.552, 0.604], [-2.548, 1.083, -1.49], [3.425, -1.105, 2.064], [2.103, -2.197, 1.575], [3.671, -2.212, 0.723], [3.155, 0.857, -0.791], [1.01, 0.502, -0.826], [-2.126, -0.983, 0.269], [-1.363, -1.153, -1.318], [-2.412, 1.276, 1.173], [-0.64, 1.361, 1.23], [-1.552, 2.618, 0.387], [-2.443, 0.55, -2.433], [-3.498, 0.78, -1.024], [-2.598, 2.151, -1.698]]}

Angles: C1–C2–O3 111°, C1–C2–C4 128°, O3–C2–C4 121°, C2–C4–C5 126°, C4–C5–O6 126°, C4–C5–C7 116°, O6–C5–C7 119°, C5–C7–N8 114°, C7–N8–C9 110°, C7–N8–C10 110°, C9–N8–C10 110°